**Bond strengths of O=CC(CCF)C1CCC1, calculated (gas phase, 298.15 K, from a machine-learned potential, ±0.02 eV)**

bond: radicals formed | bond dissociation enthalpy (eV)
C-F: [CH2]CC(C=O)C1CCC1 + fluorine atom, [F] | 4.942
C-H: O=CC(CCF)C1C[CH]C1 + hydrogen atom, [H] | 4.375
C-H: O=CC([CH]CF)C1CCC1 + hydrogen atom, [H] | 4.370
C-H: O=CC(CCF)C1[CH]CC1 + hydrogen atom, [H] | 4.369
C-H: O=CC(C[CH]F)C1CCC1 + hydrogen atom, [H] | 4.350
C-H: O=CC(CCF)[C]1CCC1 + hydrogen atom, [H] | 4.246
C-C: [CH2]C(C=O)C1CCC1 + [CH2]F | 4.012
C-H: O=[C]C(CCF)C1CCC1 + hydrogen atom, [H] | 3.878
C-H: O=C[C](CCF)C1CCC1 + hydrogen atom, [H] | 3.778
C-C: formyl radical, [CH]=O + FCC[CH]C1CCC1 | 3.575
C-C: O=C[CH]CCF + [CH]1CCC1 | 3.519
C-C: O=C[CH]C1CCC1 + [CH2]CF | 3.476